Relaxed molecules, calculated positions (Å). Atoms in the order of the SMILES, hydrogens last

COc1ccc(CO[SiH3])cc1

Bonds of each atom but hydrogen, with their lengths:
C1: O2 1.414, H12 1.091, H13 1.084, H14 1.090
O2: C1 1.414, C3 1.357
C3: O2 1.357, C4 1.390, C11 1.400
C4: C3 1.390, C5 1.398, H15 1.077
C5: C4 1.398, C6 1.385, H16 1.083
C6: C5 1.385, C7 1.502, C10 1.400
C7: C6 1.502, O8 1.425, H17 1.089, H18 1.092
O8: C7 1.425, Si9 1.641
Si9: O8 1.641, H19 1.469, H20 1.476, H21 1.481
C10: C6 1.400, C11 1.379, H22 1.082
C11: C3 1.400, C10 1.379, H23 1.081

Aromatic bonds: C3:C4, C3:C11, C4:C5, C5:C6, C6:C10, C10:C11

atom x y z
C1 0.299 -3.061 -2.439
O2 0.333 -2.934 -1.031
C3 0.431 -1.677 -0.529
C4 0.505 -0.524 -1.301
C5 0.601 0.717 -0.664
C6 0.628 0.823 0.717
C7 0.680 2.162 1.395
O8 -0.531 2.470 2.080
Si9 -1.989 2.466 1.327
C10 0.555 -0.351 1.477
C11 0.456 -1.584 0.868
H12 -0.570 -2.552 -2.859
H13 0.229 -4.124 -2.642
H14 1.207 -2.664 -2.893
H15 0.486 -0.568 -2.377
H16 0.650 1.613 -1.270
H17 1.466 2.183 2.149
H18 0.894 2.939 0.658
H19 -2.919 3.118 2.258
H20 -2.464 1.103 1.018
H21 -1.911 3.227 0.059
H22 0.565 -0.285 2.557
H23 0.397 -2.496 1.445

O=[N+]([O-])[C@@H]1C[C@H]1CO

Bonds of each atom but hydrogen, with their lengths:
O1: N2 1.222
N2: O1 1.222, O3 1.224, C4 1.462
O3: N2 1.224
C4: N2 1.462, C5 1.503, C6 1.501, H9 1.074
C5: C4 1.503, C6 1.493, H10 1.078, H11 1.077
C6: C4 1.501, C5 1.493, C7 1.501, H12 1.080
C7: C6 1.501, O8 1.420, H13 1.094, H14 1.093
O8: C7 1.420, H15 0.957

Double bond: O1=N2

atom x y z
O1 0.402 -0.411 3.113
N2 0.410 -0.925 2.004
O3 0.908 -2.010 1.736
C4 -0.223 -0.170 0.924
C5 -0.889 -0.954 -0.172
C6 0.409 -0.265 -0.434
C7 0.474 0.971 -1.284
O8 -0.725 1.707 -1.094
H9 -0.644 0.754 1.275
H10 -0.863 -2.027 -0.069
H11 -1.788 -0.511 -0.567
H12 1.276 -0.907 -0.479
H13 0.586 0.677 -2.332
H14 1.345 1.567 -0.999
H15 -0.678 2.505 -1.621

COP(OC)OCC=O

Bonds of each atom but hydrogen, with their lengths:
C1: O2 1.425, H10 1.086, H11 1.091, H12 1.089
O2: C1 1.425, P3 1.624
P3: O2 1.624, O4 1.628, O6 1.613
O4: P3 1.628, C5 1.432
C5: O4 1.432, H13 1.087, H14 1.091, H15 1.086
O6: P3 1.613, C7 1.409
C7: O6 1.409, C8 1.505, H16 1.093, H17 1.093
C8: C7 1.505, O9 1.204, H18 1.106
O9: C8 1.204

Double bond: C8=O9

atom x y z
C1 0.771 -1.542 2.263
O2 1.105 -0.458 1.400
P3 -0.090 0.590 1.067
O4 -0.935 -0.404 0.094
C5 -2.287 -0.036 -0.201
O6 0.733 1.515 0.033
C7 1.388 0.965 -1.087
C8 0.576 1.068 -2.350
O9 -0.539 1.515 -2.426
H10 1.704 -1.955 2.634
H11 0.169 -1.199 3.106
H12 0.220 -2.305 1.716
H13 -2.311 0.672 -1.025
H14 -2.768 0.404 0.674
H15 -2.810 -0.946 -0.478
H16 2.321 1.513 -1.242
H17 1.649 -0.085 -0.933
H18 1.103 0.689 -3.246

C[Si](C)(C)CC[C@@H](Cl)c1ccco1

Bonds of each atom but hydrogen, with their lengths:
C1: Si2 1.868, H14 1.090, H15 1.091, H16 1.091
Si2: C1 1.868, C3 1.868, C4 1.870, C5 1.879
C3: Si2 1.868, H17 1.092, H18 1.090, H19 1.092
C4: Si2 1.870, H20 1.091, H21 1.091, H22 1.092
C5: Si2 1.879, C6 1.528, H23 1.096, H24 1.094
C6: C5 1.528, C7 1.521, H25 1.091, H26 1.091
C7: C6 1.521, Cl8 1.812, C9 1.479, H27 1.088
Cl8: C7 1.812
C9: C7 1.479, C10 1.357, O13 1.362
C10: C9 1.357, C11 1.431, H28 1.076
C11: C10 1.431, C12 1.355, H29 1.075
C12: C11 1.355, O13 1.359, H30 1.074
O13: C9 1.362, C12 1.359

Aromatic bonds: C9:C10, C9:O13, C10:C11, C11:C12, C12:O13

atom x y z
C1 0.757 0.162 -3.291
Si2 -0.463 0.604 -1.947
C3 -1.897 -0.593 -1.970
C4 -1.090 2.346 -2.207
C5 0.404 0.495 -0.283
C6 -0.484 0.880 0.900
C7 0.251 0.769 2.227
Cl8 -0.833 1.364 3.552
C9 0.710 -0.602 2.537
C10 1.887 -1.101 2.993
C11 1.709 -2.517 3.098
C12 0.439 -2.763 2.696
O13 -0.187 -1.609 2.346
H14 0.291 0.212 -4.275
H15 1.141 -0.850 -3.155
H16 1.608 0.845 -3.290
H17 -2.405 -0.576 -2.936
H18 -2.634 -0.348 -1.205
H19 -1.559 -1.616 -1.790
H20 -1.829 2.622 -1.453
H21 -1.562 2.449 -3.185
H22 -0.273 3.068 -2.155
H23 1.291 1.139 -0.306
H24 0.773 -0.527 -0.153
H25 -0.839 1.907 0.799
H26 -1.365 0.239 0.947
H27 1.114 1.431 2.247
H28 2.765 -0.527 3.232
H29 2.425 -3.247 3.429
H30 -0.146 -3.659 2.603

NC(=S)NCCl

Bonds of each atom but hydrogen, with their lengths:
N1: C2 1.358, H7 1.004, H8 1.009
C2: N1 1.358, S3 1.652, N4 1.366
S3: C2 1.652
N4: C2 1.366, C5 1.407, H9 1.005
C5: N4 1.407, Cl6 1.825, H10 1.084, H11 1.083
Cl6: C5 1.825

Double bond: C2=S3

atom x y z
N1 0.905 0.096 1.216
C2 0.039 -0.845 0.759
S3 -0.213 -2.298 1.504
N4 -0.663 -0.486 -0.356
C5 -0.601 0.774 -0.980
Cl6 0.913 1.037 -1.964
H7 1.469 -0.211 1.988
H8 1.357 0.703 0.549
H9 -1.182 -1.231 -0.786
H10 -0.601 1.577 -0.252
H11 -1.423 0.883 -1.676

OB(O)[C@@H]1O[C@H]1c1ccco1

Bonds of each atom but hydrogen, with their lengths:
O1: B2 1.358, H12 0.963
B2: O1 1.358, O3 1.356, C4 1.569
O3: B2 1.356, H13 0.960
C4: B2 1.569, O5 1.454, C6 1.472, H14 1.083
O5: C4 1.454, C6 1.433
C6: C4 1.472, O5 1.433, C7 1.465, H15 1.085
C7: C6 1.465, C8 1.359, O11 1.364
C8: C7 1.359, C9 1.430, H16 1.075
C9: C8 1.430, C10 1.355, H17 1.075
C10: C9 1.355, O11 1.356, H18 1.073
O11: C7 1.364, C10 1.356

Aromatic bonds: C7:C8, C7:O11, C8:C9, C9:C10, C10:O11

atom x y z
O1 -0.901 3.155 -1.459
B2 -0.342 2.753 -0.289
O3 -0.411 3.524 0.824
C4 0.378 1.360 -0.228
O5 0.476 0.703 -1.521
C6 -0.397 0.146 -0.530
C7 -0.022 -1.147 0.048
C8 0.855 -1.532 1.012
C9 0.761 -2.957 1.091
C10 -0.169 -3.323 0.176
O11 -0.660 -2.236 -0.470
H12 -0.701 2.516 -2.151
H13 -0.883 4.345 0.665
H14 1.256 1.215 0.390
H15 -1.449 0.244 -0.778
H16 1.483 -0.884 1.596
H17 1.306 -3.614 1.745
H18 -0.577 -4.270 -0.122

COC[C@@H]1C[C@H]1/C=C/OC(F)(F)F

Bonds of each atom but hydrogen, with their lengths:
C1: O2 1.407, H14 1.094, H15 1.086, H16 1.095
O2: C1 1.407, C3 1.410
C3: O2 1.410, C4 1.493, H17 1.100, H18 1.099
C4: C3 1.493, C5 1.504, C6 1.505, H19 1.082
C5: C4 1.504, C6 1.504, H20 1.079, H21 1.079
C6: C4 1.505, C5 1.504, C7 1.476, H22 1.084
C7: C6 1.476, C8 1.326, H23 1.084
C8: C7 1.326, O9 1.392, H24 1.079
O9: C8 1.392, C10 1.343
C10: O9 1.343, F11 1.335, F12 1.336, F13 1.317
F11: C10 1.335
F12: C10 1.336
F13: C10 1.317

Double bond: C7=C8

atom x y z
C1 1.027 -1.904 -3.789
O2 1.023 -1.240 -2.548
C3 0.043 -1.774 -1.686
C4 0.116 -1.080 -0.366
C5 -1.129 -0.979 0.471
C6 -0.575 0.247 -0.201
C7 0.079 1.328 0.563
C8 -0.154 1.561 1.847
O9 0.561 2.561 2.499
C10 0.079 2.930 3.697
F11 -1.165 3.407 3.620
F12 0.049 1.916 4.566
F13 0.863 3.872 4.180
H14 1.251 -2.968 -3.668
H15 1.795 -1.445 -4.404
H16 0.059 -1.808 -4.292
H17 -0.958 -1.638 -2.122
H18 0.204 -2.854 -1.562
H19 1.049 -1.196 0.170
H20 -1.018 -1.079 1.540
H21 -2.039 -1.397 0.069
H22 -1.108 0.579 -1.084
H23 0.797 1.953 0.045
H24 -0.853 1.011 2.458

Cc1ccc(CSCC(N)=O)cc1

Bonds of each atom but hydrogen, with their lengths:
C1: C2 1.503, H14 1.092, H15 1.090, H16 1.087
C2: C1 1.503, C3 1.397, C13 1.392
C3: C2 1.397, C4 1.387, H17 1.082
C4: C3 1.387, C5 1.395, H18 1.083
C5: C4 1.395, C6 1.498, C12 1.393
C6: C5 1.498, S7 1.821, H19 1.090, H20 1.090
S7: C6 1.821, C8 1.801
C8: S7 1.801, C9 1.522, H21 1.090, H22 1.087
C9: C8 1.522, N10 1.355, O11 1.217
N10: C9 1.355, H23 1.005, H24 1.003
O11: C9 1.217
C12: C5 1.393, C13 1.392, H25 1.083
C13: C2 1.392, C12 1.392, H26 1.083

Double bond: C9=O11
Aromatic bonds: C2:C3, C2:C13, C3:C4, C4:C5, C5:C12, C12:C13

atom x y z
C1 -1.429 3.137 -2.353
C2 -0.926 1.829 -1.811
C3 0.098 1.132 -2.456
C4 0.587 -0.058 -1.939
C5 0.059 -0.594 -0.764
C6 0.603 -1.869 -0.195
S7 2.141 -1.636 0.751
C8 1.498 -0.609 2.083
C9 0.451 -1.277 2.962
N10 0.689 -2.573 3.276
O11 -0.510 -0.656 3.377
C12 -0.966 0.094 -0.119
C13 -1.450 1.291 -0.639
H14 -0.867 3.972 -1.930
H15 -2.479 3.287 -2.103
H16 -1.323 3.182 -3.434
H17 0.513 1.528 -3.374
H18 1.386 -0.580 -2.451
H19 -0.130 -2.355 0.449
H20 0.875 -2.569 -0.985
H21 2.357 -0.346 2.701
H22 1.063 0.306 1.689
H23 1.389 -3.086 2.769
H24 -0.002 -3.063 3.813
H25 -1.383 -0.299 0.800
H26 -2.246 1.811 -0.121